Molecules in contact, calculated (gas phase, best geometry found, against the relaxed molecules far apart, ±0.4 kJ/mol)

| pair | energy gained on contact (kJ/mol) | closest contact |
| --- | --- | --- |
| CN(C)CN with C=O | 24.4 | H···O 2.30 Å |
| C=C=CC1CC1 with O=c1cccc[nH]1 | 27.4 | H···O 2.26 Å |
| O=S(=O)(O)CS with CC=O | 47.4 | H···O 1.66 Å |

19
CN(C)CN and C=O, energy gained on contact 24.4 kJ/mol
C -0.4301 -0.9377 -1.4819
N 0.1718 -0.1550 -0.4194
C 1.5628 0.1377 -0.7186
C 0.0348 -0.8502 0.8530
N 0.4489 0.0085 1.9447
H 0.0487 -1.9218 -1.5988
H -0.3365 -0.4033 -2.4261
H -1.4881 -1.0925 -1.2727
H 1.6204 0.7437 -1.6217
H 2.1472 -0.7811 -0.8807
H 1.9990 0.6856 0.1114
H 0.6607 -1.7558 0.8660
H -1.0100 -1.1650 0.9257
H 0.7428 -0.5422 2.7374
H -0.3258 0.5902 2.2362
C -1.4477 1.8534 0.1765
O -2.1328 1.4295 1.0794
H -0.4904 2.3573 0.3607
H -1.7756 1.7988 -0.8710

17
O=S(=O)(O)CS and CC=O, energy gained on contact 47.4 kJ/mol
O -0.3973 -1.4063 -0.0630
S -0.2303 -0.9663 -1.4105
O 0.1545 -1.8770 -2.4298
O 0.7876 0.2169 -1.4353
C -1.7327 -0.1892 -1.9622
S -2.3324 1.1290 -0.9010
H 0.8318 0.6555 -0.5449
H -1.5621 0.1448 -2.9816
H -2.4820 -0.9784 -1.9642
H -1.3933 2.0200 -1.2366
C 1.4271 -0.4202 2.2323
C 0.9111 0.9522 1.9866
O 0.8016 1.4751 0.8949
H 0.6054 -1.0325 2.6069
H 2.1899 -0.3809 3.0101
H 1.8142 -0.8710 1.3255
H 0.6069 1.5285 2.8728